Geometry, calculated (gas phase, Å, at the energy minimum)

23
C10H10FNO
N 0.1844 -0.5052 -0.5716
H 5.2804 1.1507 2.4453
H 4.4980 1.2041 0.8464
H -1.5963 1.5201 -0.7711
C 1.8410 0.3964 0.8804
H 4.3373 -0.2452 1.8686
C -1.9962 0.5466 -1.0189
H -0.3031 0.7280 1.0225
O 3.2879 1.4204 2.5142
C -1.1680 -0.5765 -0.9601
F -5.0758 -0.9376 -2.1806
H -3.4081 -2.9025 -2.0437
H -1.0188 -2.6753 -1.3308
C -1.6747 -1.8172 -1.3514
C -3.3193 0.4299 -1.4314
C 2.0960 1.1469 1.9663
H -3.9698 1.2897 -1.4934
H 1.2970 1.6224 2.5201
C 4.4144 0.8423 1.8715
C -2.9976 -1.9481 -1.7496
C -3.7971 -0.8186 -1.7797
H 2.6127 -0.0925 0.3058
C 0.4755 0.2211 0.4413

Structure: CO/C=C/C=N/c1ccc(F)cc1